**Tautomeric equilibria, computed (isolated molecules, 298.15 K, ±2 kJ/mol)**

tautomer A	tautomer B	ΔH (A to B) (kJ/mol)	ΔG (A to B) (kJ/mol)
CC(O)=C1CC([N+](=O)[O-])=C(O)O1	CC(=O)C1CC([N+](=O)[O-])C(=O)O1	-76	-77
CC(O)=C1CC([N+](=O)[O-])C(=O)O1	CC(=O)C1CC([N+](=O)[O-])C(=O)O1	-38	-37
CC(=O)C1CC(=[N+]([O-])O)C(=O)O1	CC(=O)C1CC([N+](=O)[O-])C(=O)O1	-25	-25
CC(O)=C1CC(=[N+]([O-])O)C(=O)O1	CC(=O)C1CC([N+](=O)[O-])C(=O)O1	-53	-54